Bond lengths and angles (computed, isolated molecules, atoms numbered as in the SMILES, hydrogens last)

N#C[C@@H](O)Cl:

| bond | length (Å) |
| --- | --- |
| N1#C2 | 1.156 |
| C2-C3 | 1.472 |
| C3-O4 | 1.376 |
| C3-Cl5 | 1.796 |
| C3-H6 | 1.084 |
| O4-H7 | 0.962 |

| angle | value (degrees) |
| --- | --- |
| N1-C2-C3 | 178.0 |
| C2-C3-O4 | 112.7 |
| C2-C3-Cl5 | 107.6 |
| O4-C3-Cl5 | 112.5 |

C=C[C@@H](CO)O/C=C/C(=O)O:

| bond | length (Å) |
| --- | --- |
| C1=C2 | 1.331 |
| C2-C3 | 1.493 |
| C3-C4 | 1.515 |
| C4-O5 | 1.409 |
| C3-O6 | 1.444 |
| O6-C7 | 1.342 |
| C7=C8 | 1.337 |
| C8-C9 | 1.463 |
| C9=O10 | 1.208 |
| C9-O11 | 1.352 |
| C1-H12 | 1.082 |
| C1-H13 | 1.080 |
| C2-H14 | 1.084 |
| C3-H15 | 1.093 |
| C4-H16 | 1.088 |
| C4-H17 | 1.095 |
| O5-H18 | 0.961 |
| C7-H19 | 1.084 |
| C8-H20 | 1.078 |
| O11-H21 | 0.965 |

| angle | value (degrees) |
| --- | --- |
| C1-C2-C3 | 123.1 |
| C2-C3-C4 | 112.6 |
| C2-C3-O6 | 110.7 |
| C4-C3-O6 | 104.7 |
| C3-C4-O5 | 111.8 |
| C3-O6-C7 | 115.1 |
| O6-C7-C8 | 122.2 |
| C7-C8-C9 | 118.1 |
| C8-C9-O10 | 126.5 |
| C8-C9-O11 | 111.4 |
| O10-C9-O11 | 122.1 |